Enthalpies of isomers, calculated (gas phase, 298.15 K, ±0.2 kcal/mol):

**C8H12F3NO**

isomer	relative enthalpy (kcal/mol)
NC[C@H]1C[C@@H](C(F)(F)F)CCC1=O	0.0
NC[C@H]1C[C@H](C(F)(F)F)CCC1=O	2.6

**C11H21NSi**

isomer	relative enthalpy (kcal/mol)
CN(C)[C@@H]1C=C[C@@H]([Si](C)(C)C)C=C1	0.0
CN(C)[C@@H]1C=C[C@H]([Si](C)(C)C)C=C1	0.6